# Computed effects of one substituent (gas phase, 298.15 K, machine-learned potential, ±0.5 kcal/mol)

## Bond dissociation enthalpy

substituent: molecule, product, bond dissociation enthalpy (kcal/mol)
4-aminophenyl: Nc1ccc(C[SiH2]c2ccco2)cc1, [CH2]c1ccc(N)cc1 + [SiH2]c1ccco1, 75.0
chloro: ClC[SiH2]c1ccco1, [CH2]Cl + [SiH2]c1ccco1, 83.3
methoxycarbonyl: COC(=O)C[SiH2]c1ccco1, [CH2]C(=O)OC + [SiH2]c1ccco1, 84.6
nitro: O=[N+]([O-])C[SiH2]c1ccco1, [CH2][N+](=O)[O-] + [SiH2]c1ccco1, 85.7
carbamoyl: NC(=O)C[SiH2]c1ccco1, [CH2]C(N)=O + [SiH2]c1ccco1, 85.8
propargyl: C#CCC[SiH2]c1ccco1, C#CC[CH2] + [SiH2]c1ccco1, 86.7
H: C[SiH2]c1ccco1, [CH3] + [SiH2]c1ccco1, 88.9
difluoromethyl: FC(F)C[SiH2]c1ccco1, [CH2]C(F)F + [SiH2]c1ccco1, 89.2

ethynyl: C#CC(c1ccccc1)c1ccco1, C#C[C](c1ccccc1)c1ccco1 + [H], 70.9
H: 2-benzylfuran (c1ccc(Cc2ccco2)cc1), [CH](c1ccccc1)c1ccco1 + [H], 78.8
allyl: C=CCC(c1ccccc1)c1ccco1, C=CC[C](c1ccccc1)c1ccco1 + [H], 79.0
cyclopropyl: c1ccc(C(c2ccco2)C2CC2)cc1, c1ccc([C](c2ccco2)C2CC2)cc1 + [H], 80.7
carboxymethyl: O=C(O)CC(c1ccccc1)c1ccco1, O=C(O)C[C](c1ccccc1)c1ccco1 + [H], 80.9
difluoromethyl: FC(F)C(c1ccccc1)c1ccco1, FC(F)[C](c1ccccc1)c1ccco1 + [H], 81.2
isopropyl: CC(C)C(c1ccccc1)c1ccco1, CC(C)[C](c1ccccc1)c1ccco1 + [H], 82.3

## Deprotonation enthalpy

substituent: molecule, product, deprotonation enthalpy (kcal/mol)
nitro: C#CCC(C)[N+](=O)[O-], C#CC[C-](C)[N+](=O)[O-], 352.9
azidocarbonyl: C#CCC(C)C(=O)N=[N+]=[N-], C#CC[C-](C)C(=O)N=[N+]=[N-], 353.2
formyl: C#CCC(C)C=O, C#CC[C-](C)C=O, 359.0
acetyl: C#CCC(C)C(C)=O, C#CC[C-](C)C(C)=O, 364.4
carboxy: C#CCC(C)C(=O)O, C#CC[C-](C)C(=O)O, 365.1
methylsulfonyl: C#CCC(C)S(C)(=O)=O, C#CC[C-](C)S(C)(=O)=O, 365.7
methoxycarbonyl: C#CCC(C)C(=O)OC, C#CC[C-](C)C(=O)OC, 368.3
carbamoyl: C#CCC(C)C(N)=O, C#CC[C-](C)C(N)=O, 371.7
cyano: C#CCC(C)C#N, C#CC[C-](C)C#N, 371.9